Bond dissociation enthalpies, computed (gas phase, 298.15 K, some bonds left out, ±3 kJ/mol)

CC(=O)CNC(=O)c1cccc(C(F)(F)F)c1

bond  radicals formed                            bond dissociation enthalpy (kJ/mol)
C-C   C[C]=O + [CH2]NC(=O)c1cccc(C(F)(F)F)c1     328.3
C-H   CC(=O)[CH]NC(=O)c1cccc(C(F)(F)F)c1 + [H]   342.4
C-C   [CH3] + O=[C]CNC(=O)c1cccc(C(F)(F)F)c1     368.8
C-N   [CH2]C(C)=O + [NH]C(=O)c1cccc(C(F)(F)F)c1  380.5
C-H   [CH2]C(=O)CNC(=O)c1cccc(C(F)(F)F)c1 + [H]  403.1
C-N   CC(=O)C[NH] + O=[C]c1cccc(C(F)(F)F)c1      411.9
C-C   CC(=O)CN[C]=O + FC(F)(F)c1c[c]ccc1         427.4
N-H   CC(=O)C[N]C(=O)c1cccc(C(F)(F)F)c1 + [H]    454.5
C-C   CC(=O)CNC(=O)c1c[c]ccc1 + F[C](F)F         460.7
C-H   CC(=O)CNC(=O)c1[c]ccc(C(F)(F)F)c1 + [H]    467.6
C-H   CC(=O)CNC(=O)c1[c]c(C(F)(F)F)ccc1 + [H]    471.3
C-H   CC(=O)CNC(=O)c1c[c]cc(C(F)(F)F)c1 + [H]    474.5
C-H   CC(=O)CNC(=O)c1cc[c]c(C(F)(F)F)c1 + [H]    478.5
C-F   CC(=O)CNC(=O)c1cccc([C](F)F)c1 + [F]       498.8

CC(=O)CNC(=O)c1cccc(C(N)=O)c1

bond  radicals formed                          bond dissociation enthalpy (kJ/mol)
C-C   C[C]=O + [CH2]NC(=O)c1cccc(C(N)=O)c1     327.7
C-C   [CH3] + NC(=O)c1cccc(C(=O)NC[C]=O)c1     366.4
C-N   [CH2]C(C)=O + [NH]C(=O)c1cccc(C(N)=O)c1  380.9
C-H   [CH2]C(=O)CNC(=O)c1cccc(C(N)=O)c1 + [H]  402.9
C-N   CC(=O)C[NH] + NC(=O)c1cccc([C]=O)c1      411.8
C-N   CC(=O)CNC(=O)c1cccc([C]=O)c1 + [NH2]     413.7
C-C   CC(=O)CNC(=O)c1c[c]ccc1 + N[C]=O         422.9
C-C   CC(=O)CN[C]=O + NC(=O)c1c[c]ccc1         430.0
N-H   CC(=O)C[N]C(=O)c1cccc(C(N)=O)c1 + [H]    454.8
C-H   CC(=O)CNC(=O)c1[c]c(C(N)=O)ccc1 + [H]    460.1
N-H   CC(=O)CNC(=O)c1cccc(C([NH])=O)c1 + [H]   464.7
C-H   CC(=O)CNC(=O)c1[c]ccc(C(N)=O)c1 + [H]    466.5
C-H   CC(=O)CNC(=O)c1cc[c]c(C(N)=O)c1 + [H]    466.8
C-H   CC(=O)CNC(=O)c1c[c]cc(C(N)=O)c1 + [H]    473.1

CC(=O)CNC(=O)c1cccc(C2CC2)c1

bond  radicals formed                         bond dissociation enthalpy (kJ/mol)
C-C   C[C]=O + [CH2]NC(=O)c1cccc(C2CC2)c1     322.5
C-H   CC(=O)[CH]NC(=O)c1cccc(C2CC2)c1 + [H]   333.6
C-C   [CH3] + O=[C]CNC(=O)c1cccc(C2CC2)c1     361.9
C-N   [CH2]C(C)=O + [NH]C(=O)c1cccc(C2CC2)c1  374.0
C-H   [CH2]C(=O)CNC(=O)c1cccc(C2CC2)c1 + [H]  402.6
C-N   CC(=O)C[NH] + O=[C]c1cccc(C2CC2)c1      403.2
C-H   CC(=O)CNC(=O)c1cccc([C]2CC2)c1 + [H]    405.4
C-C   CC(=O)CN[C]=O + [c]1cccc(C2CC2)c1       423.2
N-H   CC(=O)C[N]C(=O)c1cccc(C2CC2)c1 + [H]    452.5
C-H   CC(=O)CNC(=O)c1cccc(C2[CH]C2)c1 + [H]   452.9
C-H   CC(=O)CNC(=O)c1[c]ccc(C2CC2)c1 + [H]    463.0
C-H   CC(=O)CNC(=O)c1cc[c]c(C2CC2)c1 + [H]    465.6
C-H   CC(=O)CNC(=O)c1[c]c(C2CC2)ccc1 + [H]    465.8
C-H   CC(=O)CNC(=O)c1c[c]cc(C2CC2)c1 + [H]    467.4
C-C   CC(=O)CNC(=O)c1c[c]ccc1 + [CH]1CC1      468.2

CC(=O)CNC(=O)c1cccc(C=O)c1

bond  radicals formed                       bond dissociation enthalpy (kJ/mol)
C-C   C[C]=O + [CH2]NC(=O)c1cccc(C=O)c1     326.8
C-C   [CH3] + O=[C]CNC(=O)c1cccc(C=O)c1     368.3
C-N   [CH2]C(C)=O + [NH]C(=O)c1cccc(C=O)c1  380.2
C-H   CC(=O)CNC(=O)c1cccc([C]=O)c1 + [H]    381.5
C-H   [CH2]C(=O)CNC(=O)c1cccc(C=O)c1 + [H]  402.9
C-N   CC(=O)C[NH] + O=[C]c1cccc(C=O)c1      411.6
C-C   CC(=O)CNC(=O)c1c[c]ccc1 + [CH]=O      414.0
C-C   CC(=O)CN[C]=O + O=Cc1c[c]ccc1         427.1
N-H   CC(=O)C[N]C(=O)c1cccc(C=O)c1 + [H]    454.7
C-H   CC(=O)CNC(=O)c1[c]ccc(C=O)c1 + [H]    466.2
C-H   CC(=O)CNC(=O)c1[c]c(C=O)ccc1 + [H]    469.0
C-H   CC(=O)CNC(=O)c1c[c]cc(C=O)c1 + [H]    473.2
C-H   CC(=O)CNC(=O)c1cc[c]c(C=O)c1 + [H]    481.9

CC(=O)CNC(=O)c1cccc(CO)c1

bond  radicals formed                      bond dissociation enthalpy (kJ/mol)
C-C   C[C]=O + [CH2]NC(=O)c1cccc(CO)c1     327.7
C-H   CC(=O)[CH]NC(=O)c1cccc(CO)c1 + [H]   339.7
C-O   [CH2]c1cccc(C(=O)NCC(C)=O)c1 + [OH]  341.5
C-H   CC(=O)CNC(=O)c1cccc([CH]O)c1 + [H]   350.9
C-C   [CH3] + O=[C]CNC(=O)c1cccc(CO)c1     365.5
C-N   [CH2]C(C)=O + [NH]C(=O)c1cccc(CO)c1  378.9
C-H   [CH2]C(=O)CNC(=O)c1cccc(CO)c1 + [H]  402.9
C-N   CC(=O)C[NH] + O=[C]c1cccc(CO)c1      409.0
C-C   CC(=O)CNC(=O)c1c[c]ccc1 + [CH2]O     415.8
C-C   CC(=O)CN[C]=O + OCc1c[c]ccc1         427.4
O-H   CC(=O)CNC(=O)c1cccc(C[O])c1 + [H]    439.2
N-H   CC(=O)C[N]C(=O)c1cccc(CO)c1 + [H]    454.7
C-H   CC(=O)CNC(=O)c1[c]ccc(CO)c1 + [H]    466.3
C-H   CC(=O)CNC(=O)c1[c]c(CO)ccc1 + [H]    467.8
C-H   CC(=O)CNC(=O)c1c[c]cc(CO)c1 + [H]    471.9
C-H   CC(=O)CNC(=O)c1cc[c]c(CO)c1 + [H]    474.8

CC(=O)CNC(=O)c1cccc(F)c1

bond  radicals formed                     bond dissociation enthalpy (kJ/mol)
C-C   C[C]=O + [CH2]NC(=O)c1cccc(F)c1     328.5
C-H   CC(=O)[CH]NC(=O)c1cccc(F)c1 + [H]   341.1
C-C   [CH3] + O=[C]CNC(=O)c1cccc(F)c1     366.8
C-N   [CH2]C(C)=O + [NH]C(=O)c1cccc(F)c1  379.8
C-H   [CH2]C(=O)CNC(=O)c1cccc(F)c1 + [H]  402.8
C-N   CC(=O)C[NH] + O=[C]c1cccc(F)c1      410.5
C-C   CC(=O)CN[C]=O + Fc1c[c]ccc1         426.6
N-H   CC(=O)C[N]C(=O)c1cccc(F)c1 + [H]    454.3
C-H   CC(=O)CNC(=O)c1[c]ccc(F)c1 + [H]    469.6
C-H   CC(=O)CNC(=O)c1c[c]cc(F)c1 + [H]    473.8
C-H   CC(=O)CNC(=O)c1[c]c(F)ccc1 + [H]    477.3
C-H   CC(=O)CNC(=O)c1cc[c]c(F)c1 + [H]    483.0
C-F   CC(=O)CNC(=O)c1c[c]ccc1 + [F]       528.6